## Calculated bonds broken and formed (isolated molecules, 298.15 K, bond dissociation enthalpies in kcal/mol, ±0.6 kcal/mol)

N#CN1CCN(c2ccccc2)CC1 + chloromethane (CCl) → methane (C) + N#CN1CCN(c2ccccc2)C(Cl)C1; broken H-C in N#CN1CCN(c2ccccc2)CC1 91.8, C-Cl in chloromethane (CCl) 83.6; formed H-C in methane (C) 104.7, C-Cl in N#CN1CCN(c2ccccc2)C(Cl)C1 78.9; ΔH 175.4 - 183.6 = -8.2 kcal/mol